Effects of one substituent, calculated (isolated molecules, 298.15 K, ±2 kJ/mol)

Bond dissociation enthalpy

substituent: molecule, product, bond dissociation enthalpy (kJ/mol)
formyl: CCCC(C#N)C=O, CC[CH]C(C#N)C=O + [H], 416
nitro: CCCC(C#N)[N+](=O)[O-], CC[CH]C(C#N)[N+](=O)[O-] + [H], 419
H: CCCCC#N, CC[CH]CC#N + [H], 420
methyl: CCCC(C)C#N, CC[CH]C(C)C#N + [H], 420
cyclobutyl: CCCC(C#N)C1CCC1, CC[CH]C(C#N)C1CCC1 + [H], 420
4-fluorophenyl: CCCC(C#N)c1ccc(F)cc1, CC[CH]C(C#N)c1ccc(F)cc1 + [H], 421

carbamoyl: CCc1cocc1C(N)=O, CCc1co[c]c1C(N)=O + [H], 495
amino: CCc1cocc1N, CCc1co[c]c1N + [H], 497
tert-butyl: CCc1cocc1C(C)(C)C, CCc1co[c]c1C(C)(C)C + [H], 497
acetyl: CCc1cocc1C(C)=O, CCc1co[c]c1C(C)=O + [H], 497
dimethylamino: CCc1cocc1N(C)C, CCc1co[c]c1N(C)C + [H], 497
isopropyl: CCc1cocc1C(C)C, CCc1co[c]c1C(C)C + [H], 498
ethyl: CCc1cocc1CC, CCc1[c]occ1CC + [H], 499
cyclopropyl: CCc1cocc1C1CC1, CCc1co[c]c1C1CC1 + [H], 499
aminomethyl: CCc1cocc1CN, CCc1co[c]c1CN + [H], 499
formyl: CCc1cocc1C=O, CCc1co[c]c1C=O + [H], 499
hydroxymethyl: CCc1cocc1CO, CCc1co[c]c1CO + [H], 499
H: CCc1ccoc1, CCc1c[c]oc1 + [H], 500
vinyl: C=Cc1cocc1CC, C=Cc1[c]occ1CC + [H], 500
methyl: CCc1cocc1C, CCc1co[c]c1C + [H], 500
benzyl: CCc1cocc1Cc1ccccc1, CCc1co[c]c1Cc1ccccc1 + [H], 500
phenyl: CCc1cocc1-c1ccccc1, CCc1co[c]c1-c1ccccc1 + [H], 500
methylthio: CCc1cocc1SC, CCc1co[c]c1SC + [H], 502
methoxycarbonyl: CCc1cocc1C(=O)OC, CCc1co[c]c1C(=O)OC + [H], 503
ethynyl: C#Cc1cocc1CC, C#Cc1[c]occ1CC + [H], 503
methoxy: CCc1cocc1OC, CCc1co[c]c1OC + [H], 503
carboxy: CCc1cocc1C(=O)O, CCc1co[c]c1C(=O)O + [H], 504
hydroxy: CCc1cocc1O, CCc1co[c]c1O + [H], 504
mercapto: CCc1cocc1S, CCc1co[c]c1S + [H], 504
cyano: CCc1cocc1C#N, CCc1co[c]c1C#N + [H], 505
acetoxy: CCc1cocc1OC(C)=O, CCc1co[c]c1OC(C)=O + [H], 506
trifluoromethyl: CCc1cocc1C(F)(F)F, CCc1co[c]c1C(F)(F)F + [H], 506
bromo: CCc1cocc1Br, CCc1co[c]c1Br + [H], 507
chloro: CCc1cocc1Cl, CCc1co[c]c1Cl + [H], 507
acetamido: CCc1cocc1NC(C)=O, CCc1co[c]c1NC(C)=O + [H], 508
fluoro: CCc1cocc1F, CCc1co[c]c1F + [H], 508
methylsulfonyl: CCc1cocc1S(C)(=O)=O, CCc1co[c]c1S(C)(=O)=O + [H], 509
nitro: CCc1cocc1[N+](=O)[O-], CCc1co[c]c1[N+](=O)[O-] + [H], 510

Loss of water

substituent: molecule, product, reaction enthalpy (kJ/mol)
2-furyl: C#CCC(O)c1ccco1, C#CC=Cc1ccco1 + O, 16
silyl: C#CCC(O)[SiH3], C#CC=C[SiH3] + O, 16
vinyl: C#CCC(O)C=C, C#CC=CC=C + O, 17
trimethylsilyl: C#CCC(O)[Si](C)(C)C, C#CC=C[Si](C)(C)C + O, 18
4-chlorophenyl: C#CCC(O)c1ccc(Cl)cc1, C#CC=Cc1ccc(Cl)cc1 + O, 27
mercapto: C#CCC(O)S, C#CC=CS + O, 27
acetamido: C#CCC(O)NC(C)=O, C#CC=CNC(C)=O + O, 34
hydroxy: C#CCC(O)O, C#CC=CO + O, 43
propargyl: C#CCC(O)CC#C, C#CC=CCC#C + O, 44
chloro: C#CCC(O)Cl, C#CC=CCl + O, 52